## Computed geometry (gas phase, Å, at the energy minimum)

42
C11H21N5O4S
H -0.25 -0.91 0.80
H -2.10 1.04 -4.66
H 2.97 1.94 0.56
N 1.05 1.24 0.63
H -3.73 0.17 1.22
H -0.33 -3.33 -2.53
C -0.17 -2.30 -0.78
N -2.82 -2.26 0.56
H -2.33 -2.57 1.39
C 2.22 1.65 1.30
H 3.52 3.12 4.15
N -1.82 0.80 1.60
O -1.70 0.18 -4.47
C 1.06 0.71 -0.63
H 0.22 0.74 -3.05
H 4.48 1.63 2.54
C -0.72 -1.01 -0.18
H 0.93 -2.29 -0.66
C -0.36 -0.04 -2.57
H 1.26 -1.43 -2.77
H 0.19 1.17 1.16
C 3.60 1.24 3.06
H 0.01 -1.56 -4.02
S 1.85 3.09 2.41
H -1.01 1.02 -0.84
H -2.76 -0.81 -0.89
H -2.21 -0.76 -2.86
C -2.24 -1.02 0.05
C 2.85 2.37 3.74
N -1.75 0.13 -3.03
O -2.44 1.72 2.46
C -2.67 0.06 1.01
H -1.70 2.23 2.80
H -0.54 -3.16 -0.24
H 3.91 0.46 3.76
O 2.71 0.64 2.14
O 2.06 0.67 -1.33
H 2.20 2.00 4.53
C 0.18 -1.40 -2.96
N -0.55 -2.41 -2.19
C -0.31 0.21 -1.06
H -2.76 -2.99 -0.14

Structure: N[C@@H](/C=N/O)[C@H]1CNC[C@@H](NO)[C@@H]1C(=O)N[C@@H]1OCCS1

30
C11H16N2O
C 0.25 0.05 2.63
C 0.86 0.81 -2.51
C 2.66 0.54 3.77
C 1.15 0.62 0.34
H -0.96 0.68 0.31
H 3.38 1.00 1.81
C -1.58 0.61 -2.14
H -2.31 0.90 -1.39
H -1.08 -1.16 -3.29
H -1.77 -2.83 -1.63
C 1.29 0.46 1.78
C -1.61 -1.80 -1.32
H -0.59 -1.72 -0.93
H -0.32 -0.39 4.64
O -2.46 -1.46 -0.23
N 1.66 0.16 4.58
C -1.79 -0.86 -2.51
H 3.61 0.72 4.25
H -3.36 -1.70 -0.46
H 1.32 -0.18 -2.49
H -0.72 -0.20 2.23
H 2.07 0.69 -0.23
C 2.53 0.69 2.40
N -0.27 0.91 -1.61
C 0.49 -0.07 3.99
H -2.79 -0.98 -2.92
H 1.62 1.55 -2.24
C -0.05 0.73 -0.27
H 0.52 1.02 -3.52
H -1.75 1.23 -3.02

Structure: CN(/C=C/c1ccncc1)CCCO